Geometry and vibrations (calculated, isolated molecules, Å, at the energy minimum):

O=[N+]([O-])c1ccc(CSSCF)cc1, C8H8FNO2S2

22
O=[N+]([O-])c1ccc(CSSCF)cc1
H -0.194 0.387 2.711
C -0.122 -0.850 -0.443
C 1.766 -1.582 0.812
O 3.621 -2.336 1.953
C 0.155 -0.169 1.851
C -0.584 -0.144 0.667
C 1.334 -0.890 1.936
H -1.188 2.817 -3.488
H 1.436 -2.128 -1.225
C 1.060 -1.577 -0.378
H 1.918 -0.926 2.842
S -1.518 2.460 0.407
O 3.381 -2.943 -0.112
H -2.455 0.348 -0.266
C -1.837 0.664 0.570
H -2.424 0.602 1.487
N 3.018 -2.345 0.890
H -0.689 -0.826 -1.363
S -0.397 2.575 -1.284
F -2.139 1.216 -2.723
C -1.654 2.502 -2.555
H -2.489 3.145 -2.289

Harmonic vibrations (cm^-1): 22, 33, 49, 58, 86, 99, 136, 211, 242, 260, 315, 355, 393, 409, 418, 503, 524, 529, 635, 641, 685, 711, 734, 774, 817, 849, 873, 875, 901, 944, 984, 995, 1022, 1036, 1117, 1133, 1163, 1199, 1232, 1261, 1270, 1334, 1348, 1350, 1387, 1448, 1469, 1475, 1535, 1586, 1650, 1656, 3063, 3069, 3137, 3149, 3187, 3197, 3236, 3237
Zero-point energy: 4.216 eV
Entropy at 298.15 K (vibrations below 60 cm^-1 counted as 60): 498.9 J/(mol K)
Rotational constants (GHz): 1.144, 0.260, 0.237

CC(=O)NC=C=CO, C5H7NO2

15
CC(=O)NC=C=CO
O -0.900 2.341 0.597
C -0.688 -0.081 -0.723
H 0.962 -1.839 -3.185
C -0.176 1.483 1.057
H 0.025 2.197 3.043
H -1.352 0.699 -1.071
O 0.449 -2.632 -3.009
N -0.025 0.256 0.460
C -0.434 -2.354 -2.001
H 1.019 0.758 2.724
C -0.526 -1.222 -1.351
H 1.482 2.335 2.066
H -1.066 -3.204 -1.788
H 0.588 -0.424 0.874
C 0.640 1.688 2.307

Harmonic vibrations (cm^-1): 27, 61, 76, 138, 155, 240, 349, 385, 471, 508, 527, 587, 626, 641, 848, 932, 952, 994, 1031, 1058, 1152, 1220, 1254, 1283, 1358, 1407, 1452, 1480, 1498, 1573, 1765, 2027, 3058, 3138, 3160, 3194, 3199, 3651, 3818
Zero-point energy: 3.180 eV
Entropy at 298.15 K (vibrations below 60 cm^-1 counted as 60): 399.2 J/(mol K)
Rotational constants (GHz): 7.141, 0.742, 0.700

O=S(=O)(N[C@H]1CC[C@H]2CC[C@H]21)c1cc(Cc2cc(S)ccn2)ns1, C16H19N3O2S3

43
O=S(=O)(N[C@H]1CC[C@H]2CC[C@H]21)c1cc(Cc2cc(S)ccn2)ns1
H -1.492 0.833 -1.018
H 2.162 2.953 -2.400
H -2.811 -1.293 -1.149
H -3.798 2.940 1.402
C -0.712 1.496 0.895
H 2.759 0.698 -2.127
S 2.277 3.467 -1.171
C 1.026 -2.561 -0.552
C 3.404 -1.691 -1.049
C -3.189 2.260 0.812
H 3.526 0.793 2.682
H 3.851 -2.407 -0.364
N 1.661 -2.045 -2.727
C 2.033 -2.136 -1.462
H -2.842 2.789 -0.076
C 2.763 1.976 -0.384
C -2.752 0.184 1.365
C 2.927 0.774 -1.060
H 0.066 1.165 1.587
S 0.080 -2.475 -2.883
H -1.104 -1.175 1.246
H -3.110 -0.367 2.230
H -1.974 1.887 2.648
C 3.350 0.809 1.614
C 3.295 -0.362 -0.340
H 2.872 2.899 1.569
H 1.156 -2.679 0.513
N 3.499 -0.360 0.979
H 0.022 0.038 -0.583
C -0.145 -2.780 -1.221
C -2.062 1.564 1.614
C -3.858 0.890 0.544
C -1.744 -0.627 0.552
H -3.911 0.604 -0.507
C 2.986 1.992 0.993
O -1.460 -3.643 0.782
N -2.382 -1.630 -0.298
H -0.405 2.460 0.487
H 4.024 -1.605 -1.939
C -0.912 0.430 -0.182
O -2.507 -3.754 -1.487
H -4.853 0.783 0.968
S -1.716 -3.093 -0.504

Harmonic vibrations (cm^-1): 11, 22, 25, 32, 40, 49, 76, 112, 115, 116, 163, 184, 199, 202, 209, 228, 262, 289, 304, 311, 328, 360, 375, 400, 407, 413, 442, 487, 522, 535, 541, 576, 580, 593, 612, 625, 640, 706, 721, 737, 738, 760, 783, 823, 830, 842, 849, 875, 876, 885, 908, 908, 926, 934, 949, 955, 970, 972, 976, 988, 997, 1008, 1025, 1055, 1074, 1112, 1120, 1128, 1140, 1150, 1166, 1183, 1194, 1204, 1207, 1227, 1242, 1244, 1262, 1269, 1273, 1279, 1299, 1308, 1320, 1334, 1339, 1343, 1355, 1360, 1404, 1414, 1418, 1435, 1470, 1478, 1480, 1491, 1498, 1506, 1508, 1555, 1596, 1626, 2713, 3025, 3037, 3054, 3061, 3066, 3076, 3091, 3097, 3108, 3111, 3114, 3131, 3138, 3177, 3179, 3199, 3230, 3571
Zero-point energy: 9.148 eV
Entropy at 298.15 K (vibrations below 60 cm^-1 counted as 60): 652.7 J/(mol K)
Rotational constants (GHz): 0.238, 0.171, 0.121

O=S(=O)(N[C@H]1CC[C@@H]2CC[C@@H]21)c1cc(Cc2cc(S)ccn2)ns1, C16H19N3O2S3

43
O=S(=O)(N[C@H]1CC[C@@H]2CC[C@@H]21)c1cc(Cc2cc(S)ccn2)ns1
O -0.935 4.624 -1.245
C 0.575 0.459 -3.189
H 0.292 -1.214 2.981
H -0.521 -0.596 4.424
H 2.245 -3.897 1.545
C 1.482 -2.870 -0.389
H -0.016 -3.740 0.908
H 2.008 0.433 2.171
C -1.288 1.187 2.195
N 1.623 1.258 -3.283
O -2.659 2.814 -1.304
C 1.162 1.078 1.936
C -0.582 1.023 -2.588
N -0.846 2.789 0.368
H -0.107 -1.254 -4.275
H -1.971 1.963 2.528
S -1.321 3.260 -1.115
C -0.377 -0.439 3.357
H 2.648 -1.890 -1.919
C 0.687 -0.986 -3.580
H -1.510 0.499 -2.419
C -0.906 1.362 0.727
H -1.803 -0.923 1.702
H -1.882 -3.054 -0.557
C -0.863 -2.811 -0.830
C 1.660 -2.175 -1.583
C 0.184 -3.199 -0.007
S 2.900 -3.263 0.566
C -1.693 -0.262 2.562
N -0.709 -2.133 -1.971
H 0.329 -0.397 0.587
H 1.546 2.100 1.868
H -1.653 0.910 0.076
C -0.329 2.311 -2.205
H 1.024 0.976 -0.264
C 0.469 0.685 0.627
H 1.654 -1.146 -4.052
H 0.220 1.662 3.829
C 0.053 1.001 2.982
H -0.004 3.277 0.647
C 0.542 -1.827 -2.336
H -2.595 -0.328 3.165
S 1.267 2.732 -2.639

Harmonic vibrations (cm^-1): 16, 20, 28, 48, 51, 61, 77, 105, 119, 144, 169, 181, 187, 193, 206, 239, 268, 288, 292, 317, 321, 364, 383, 401, 412, 427, 445, 497, 504, 541, 570, 574, 592, 602, 620, 635, 684, 703, 720, 735, 741, 762, 789, 820, 833, 836, 854, 874, 882, 886, 896, 906, 917, 935, 957, 962, 965, 973, 977, 986, 1001, 1008, 1029, 1048, 1056, 1074, 1110, 1121, 1136, 1153, 1155, 1187, 1195, 1199, 1203, 1211, 1244, 1253, 1260, 1263, 1263, 1278, 1300, 1309, 1318, 1322, 1327, 1340, 1352, 1356, 1400, 1413, 1419, 1435, 1466, 1477, 1478, 1486, 1499, 1505, 1506, 1556, 1593, 1627, 2713, 3025, 3047, 3054, 3056, 3076, 3088, 3093, 3098, 3111, 3114, 3118, 3130, 3139, 3171, 3184, 3197, 3238, 3558
Zero-point energy: 9.152 eV
Entropy at 298.15 K (vibrations below 60 cm^-1 counted as 60): 649.6 J/(mol K)
Rotational constants (GHz): 0.260, 0.172, 0.128

C[Si](C)(C)[C@H]1N[C@H]1c1ccncc1, C10H16N2Si

29
C[Si](C)(C)[C@H]1N[C@H]1c1ccncc1
H 1.755 -2.213 1.213
C -1.098 -2.855 -1.195
H -1.150 2.455 -1.914
H 1.988 -0.012 1.125
H 2.369 -0.523 -1.713
C 0.039 -3.392 0.698
H -1.793 0.848 -1.568
H -0.396 -1.191 -2.354
C 0.805 -1.523 -0.595
C 0.089 3.246 1.036
N -0.980 -3.647 -0.124
C 1.728 -0.384 -0.850
N 2.400 0.302 0.250
H -1.751 0.880 2.043
H -2.443 2.258 -0.734
H -0.158 0.184 2.296
C -0.241 -1.800 -1.474
H -0.814 3.665 1.484
H 0.132 -4.046 1.555
H 0.465 3.966 0.308
C -1.528 1.807 -1.122
H 0.838 3.146 1.823
C -0.905 0.413 1.534
Si -0.266 1.596 0.237
H -1.250 -0.528 1.106
C 0.949 -2.358 0.507
C 1.346 1.022 -0.529
H 1.797 1.761 -1.187
H -1.927 -3.073 -1.856

Harmonic vibrations (cm^-1): 34, 57, 58, 112, 143, 156, 165, 180, 190, 198, 206, 226, 242, 330, 378, 384, 455, 516, 568, 621, 664, 676, 679, 701, 704, 745, 763, 772, 783, 842, 861, 864, 867, 875, 889, 925, 982, 1004, 1008, 1047, 1082, 1090, 1110, 1149, 1195, 1235, 1242, 1273, 1288, 1291, 1297, 1299, 1346, 1357, 1419, 1442, 1457, 1458, 1460, 1470, 1471, 1476, 1534, 1602, 1649, 3026, 3027, 3028, 3096, 3100, 3109, 3111, 3112, 3115, 3123, 3135, 3172, 3172, 3190, 3194, 3470
Zero-point energy: 6.555 eV
Entropy at 298.15 K (vibrations below 60 cm^-1 counted as 60): 504.2 J/(mol K)
Rotational constants (GHz): 1.212, 0.484, 0.441

C[Si](C)(C)[C@H]1N[C@@H]1c1ccncc1, C10H16N2Si

29
C[Si](C)(C)[C@H]1N[C@@H]1c1ccncc1
H -0.933 2.805 1.192
N 1.091 2.609 3.875
C 0.764 1.482 1.320
H 0.623 -1.154 0.767
H -0.027 1.473 -0.701
H -3.131 -1.895 -1.358
H -2.457 -1.920 0.269
C -2.430 -1.397 -0.687
H 2.733 1.387 4.064
H 2.524 0.354 1.810
H -2.789 -0.380 -0.521
H 1.684 0.233 -1.582
H -0.919 0.666 -2.812
C 0.454 -0.613 -0.160
C 1.809 1.089 2.151
H -0.789 -3.623 -2.472
N 1.680 0.116 -0.574
C -0.108 2.455 1.798
C -0.658 -0.381 -2.976
H 0.876 -3.127 -2.170
H -1.375 -0.786 -3.691
C 0.561 0.873 -0.015
C 1.925 1.676 3.403
C 0.096 2.981 3.068
H -0.570 3.742 3.453
Si -0.707 -1.389 -1.402
H 0.323 -0.417 -3.451
H -0.118 -3.730 -0.846
C -0.133 -3.128 -1.755

Harmonic vibrations (cm^-1): 18, 45, 54, 84, 138, 144, 159, 166, 176, 180, 205, 220, 260, 313, 356, 386, 414, 537, 593, 616, 675, 676, 684, 704, 708, 756, 760, 776, 806, 832, 861, 866, 867, 888, 892, 916, 981, 1004, 1008, 1021, 1084, 1088, 1104, 1146, 1186, 1229, 1240, 1257, 1280, 1291, 1292, 1299, 1327, 1359, 1433, 1457, 1459, 1460, 1461, 1470, 1473, 1477, 1534, 1611, 1651, 3028, 3028, 3029, 3103, 3107, 3111, 3112, 3113, 3113, 3114, 3136, 3168, 3172, 3188, 3205, 3494
Zero-point energy: 6.548 eV
Entropy at 298.15 K (vibrations below 60 cm^-1 counted as 60): 512.0 J/(mol K)
Rotational constants (GHz): 1.618, 0.326, 0.312